Computed isomers (isolated molecules, 298.15 K)

C15H23ClN2O3S2 (±1.4 kJ/mol)

isomer: enthalpy above the lowest of these (kJ/mol)
CC(C)[C@H]1CC[C@@H]1NC(=O)[C@H]1C[C@](Cl)([N+](=O)[O-])C[C@H]2SCS[C@@H]21: 0.0
CC(C)[C@H]1CC[C@@H]1NC(=O)[C@H]1C[C@@](Cl)([N+](=O)[O-])C[C@H]2SCS[C@@H]21: 8.1
CC(C)[C@H]1CC[C@H]1NC(=O)[C@H]1C[C@@](Cl)([N+](=O)[O-])C[C@H]2SCS[C@@H]21: 15.3
CC(C)[C@H]1CC[C@H]1NC(=O)[C@H]1C[C@@](Cl)([N+](=O)[O-])C[C@@H]2SCS[C@@H]21: 18.5

C10H10N5O2PS (±1.2 kJ/mol)

C[P@](C[N+](=O)[O-])c1nccnc1/C=C/c1cnns1: 0.0
C[P@](C[N+](=O)[O-])c1nccnc1/C=C\c1cnns1: 7.6

C7H8N2O3 (±2 kJ/mol)

CC(=O)Nc1ccc(C(=O)O)[nH]1: 0.0
COC(=O)c1ccc(C(N)=O)[nH]1: 25.4
O=C(O)c1nccc(CCO)n1: 83.5
COc1nccc(OC(C)=O)n1: 106.1
CC(=O)Oc1ncc(CO)cn1: 120.3
COC(=O)c1cnc(OC)cn1: 156.7

C7H7NO3S (±0.9 kJ/mol)

O=C(O)C/C(=N/O)c1cccs1: 0.0
O=C(O)C/C(=N\O)c1cccs1: 0.8

C8H17N (±0.8 kJ/mol)

CC(C)[C@H]1CC[C@H](N)C1: 0.0
CC(C)[C@H]1CC[C@@H](N)C1: 0.3

C4H9BN2O3S (±2 kJ/mol)

CC(=O)CNC(=S)NB(O)O: 0.0
C[S@](=O)C[C@](N)(C#N)B(O)O: 212.9